Dissociation curves, computed (gas phase, molecules kept rigid in the shapes that they have in contact, zero with the same shapes far apart, ±0.004 eV)

C1CO1 (ethylene oxide) and CBr (bromomethane), C···Br

distance (Å)  interaction energy (eV)
3.45          -0.077
3.65          -0.160
3.85          -0.179
4.05          -0.168
4.25          -0.147
4.55          -0.113
4.85          -0.084
5.35          -0.052
5.85          -0.033
6.85          -0.015
7.85          -0.008
9.85          -0.003

N#C[C@@H](F)Cl and C#N (hydrogen cyanide), C···C

distance (Å)  interaction energy (eV)
2.87          -0.108
3.07          -0.196
3.27          -0.216
3.47          -0.205
3.67          -0.183
3.97          -0.146
4.27          -0.114
4.77          -0.078
5.27          -0.054
6.27          -0.029
7.27          -0.018
9.27          -0.008

C#CCC1C=C1 and CCl (chloromethane), C···Cl

distance (Å)  interaction energy (eV)
3.35          -0.055
3.55          -0.113
3.75          -0.126
3.95          -0.118
4.15          -0.103
4.45          -0.079
4.75          -0.059
5.25          -0.036
5.75          -0.022
6.75          -0.010
7.75          -0.005
9.75          -0.002

CCl (chloromethane) and NO (hydroxylamine), Cl···H

distance (Å)  interaction energy (eV)
2.23          -0.054
2.43          -0.141
2.63          -0.159
2.83          -0.149
3.03          -0.128
3.33          -0.096
3.63          -0.070
4.13          -0.041
4.63          -0.026
5.63          -0.011
6.63          -0.006
8.63          -0.002

Brc1ccn[nH]1 and CC(N)=O (acetamide), H···O

distance (Å)  interaction energy (eV)
1.37          -0.231
1.57          -0.625
1.77          -0.710
1.97          -0.665
2.17          -0.574
2.47          -0.431
2.77          -0.315
3.27          -0.187
3.77          -0.116
4.77          -0.050
5.77          -0.025
7.77          -0.010

C1=CCC=C1 (cyclopentadiene) and C1=CCC=C1 (cyclopentadiene), C···C

distance (Å)  interaction energy (eV)
3.11          -0.074
3.31          -0.149
3.51          -0.166
3.71          -0.156
3.91          -0.137
4.21          -0.104
4.51          -0.076
5.01          -0.044
5.51          -0.026
6.51          -0.009
7.51          -0.004
9.51          -0.001